Relaxed molecules, calculated positions (Å). Atoms in the order of the SMILES, hydrogens last

C/N=C(\CF)N(C)C

19
C/N=C(\CF)N(C)C
C 1.916 -0.214 -1.769
N 1.361 0.062 -0.453
C 0.092 0.102 -0.311
C -0.901 -0.123 -1.427
F -1.215 -1.474 -1.531
N -0.457 0.463 0.910
C -1.634 -0.260 1.363
C 0.498 0.704 1.975
H 1.396 -1.013 -2.301
H 1.910 0.683 -2.393
H 2.953 -0.515 -1.644
H -1.823 0.426 -1.254
H -0.477 0.191 -2.377
H -1.372 -1.241 1.774
H -2.128 0.320 2.141
H -2.339 -0.415 0.553
H 1.257 1.400 1.636
H -0.039 1.123 2.825
H 1.002 -0.217 2.284

Angles: C1–N2–C3 119°, N2–C3–C4 124°, N2–C3–N6 120°, C4–C3–N6 115°, C3–C4–F5 110°, C3–N6–C7 118°, C3–N6–C8 115°, C7–N6–C8 113°

C=C/C=N\C#N

10
C=C/C=N\C#N
C -1.576 0.836 0.440
C -0.330 0.467 0.122
C -0.006 -0.930 -0.099
N 1.146 -1.418 -0.405
C 2.178 -0.566 -0.543
N 3.125 0.094 -0.684
H -1.832 1.872 0.607
H -2.365 0.103 0.538
H 0.469 1.192 0.021
H -0.811 -1.651 0.002

Angles: C1–C2–C3 121°, C2–C3–N4 127°, C3–N4–C5 118°, N4–C5–N6 175°